Computed geometry and vibrations (gas phase, Å, at the energy minimum):

COCC(=O)/N=C\CCO, C6H11NO3

21
COCC(=O)/N=C\CCO C6H11NO3
C 1.2839 0.5891 1.9606
N -0.7939 -1.2598 0.0674
O 1.1905 1.4510 0.8512
H 0.1124 -1.4066 -2.3082
H -0.8529 0.4395 2.1488
H 0.0502 -0.7005 3.1602
O 0.2827 0.5588 -1.6531
C 0.4583 -0.4321 -2.6537
H 1.4440 1.2268 2.8270
O -2.7469 -0.0550 0.1591
H -0.0818 -0.1508 -3.5602
H 1.1500 0.9461 0.0279
H 0.4849 -2.1969 1.2947
H -1.7129 0.7231 -2.1898
C 0.0067 -0.2287 2.1769
C -1.6239 -0.1878 -0.2646
H -1.1405 1.7682 -0.8811
C -0.1147 -1.3006 1.1392
H 1.5213 -0.4754 -2.8692
H 2.1478 -0.0789 1.8773
C -1.0651 0.7706 -1.3102

Frequencies (harmonic, cm-1): 45, 64, 102, 142, 147, 160, 179, 211, 287, 374, 392, 464, 493, 504, 636, 642, 697, 765, 854, 901, 963, 981, 1012, 1039, 1098, 1130, 1157, 1188, 1216, 1224, 1239, 1252, 1319, 1344, 1372, 1400, 1426, 1430, 1463, 1485, 1486, 1501, 1516, 1522, 1734, 1766, 3007, 3022, 3037, 3053, 3094, 3096, 3109, 3120, 3122, 3152, 3704
Zero-point energy: 4.763 eV
Entropy at 298.15 K (vibrations below 60 cm^-1 counted as 60): 432.5 J/(mol K)
Rotational constants (GHz): 1.587, 1.127, 0.866

CC[SiH2]CCc1ccccc1, C10H16Si

27
CC[SiH2]CCc1ccccc1 C10H16Si
H -0.4586 -0.6551 3.2009
C 1.5287 -1.2816 -0.2392
C -0.8047 1.3324 -2.5571
H 2.2316 0.6540 0.4611
C -0.2466 -0.3384 2.1765
C -0.5152 1.7260 -0.1977
H 1.4547 -2.4675 2.2189
H -2.3113 -0.5506 1.5753
H 3.3346 -0.6711 0.8190
H 0.4962 0.4606 2.2578
C -1.5326 0.2125 1.5377
H 0.3824 2.9214 -1.7337
H -0.5974 1.5996 -3.5835
H -1.8938 1.0634 2.1195
H -0.5228 -2.7460 0.8886
C -1.8852 -0.0944 -0.9435
Si 0.5419 -1.7863 1.2693
C -1.6276 0.2511 -2.2671
H 1.9565 -2.1893 -0.6736
C -0.2527 2.0739 -1.5163
C -1.3269 0.6314 0.1069
C 2.6418 -0.2787 0.0736
H -2.5177 -0.9446 -0.7224
H 0.8529 -0.8684 -0.9910
H 3.2177 -0.0336 -0.8181
H -2.0655 -0.3269 -3.0689
H -0.0805 2.3061 0.6072

Frequencies (harmonic, cm-1): 46, 59, 62, 89, 148, 184, 195, 219, 281, 326, 361, 411, 492, 520, 569, 613, 628, 644, 708, 713, 720, 766, 767, 815, 860, 894, 928, 947, 961, 987, 988, 998, 1004, 1007, 1019, 1049, 1051, 1089, 1142, 1173, 1187, 1199, 1236, 1268, 1274, 1296, 1335, 1356, 1372, 1413, 1452, 1459, 1487, 1501, 1506, 1515, 1533, 1632, 1654, 2212, 2214, 3022, 3030, 3031, 3033, 3067, 3078, 3083, 3103, 3106, 3165, 3173, 3185, 3194, 3207
Zero-point energy: 6.262 eV
Entropy at 298.15 K (vibrations below 60 cm^-1 counted as 60): 457.4 J/(mol K)
Rotational constants (GHz): 1.326, 0.736, 0.625

CC(=O)C[C@H](C(=O)O)[N+](=O)[O-], C5H7NO5

18
CC(=O)C[C@H](C(=O)O)[N+](=O)[O-] C5H7NO5
H -2.7299 -0.9341 -0.7077
H -3.5837 0.2734 0.2799
C -1.4562 0.3503 0.3826
O 0.3233 0.0730 -2.0359
O 2.6444 -0.2422 1.8218
C 1.1024 0.5305 -1.2478
H -2.8304 -1.1624 1.0324
O -1.3919 1.5560 0.3044
C -0.2073 -0.4786 0.6294
H -0.1741 -0.7286 1.6921
H 2.1451 1.4088 -2.5249
N 2.2378 -0.4553 0.6934
C -2.7419 -0.4103 0.2491
O 2.1339 1.3199 -1.5633
H -0.2517 -1.4068 0.0614
C 1.0258 0.3127 0.2532
O 2.6931 -1.2728 -0.0905
H 1.0614 1.2663 0.7704

Frequencies (harmonic, cm-1): 18, 46, 66, 91, 130, 139, 166, 255, 262, 335, 424, 470, 489, 529, 600, 633, 692, 715, 790, 818, 862, 935, 960, 1001, 1075, 1125, 1174, 1201, 1238, 1275, 1322, 1375, 1397, 1411, 1437, 1460, 1474, 1486, 1618, 1780, 1833, 3045, 3058, 3116, 3120, 3152, 3169, 3773
Zero-point energy: 3.567 eV
Entropy at 298.15 K (vibrations below 60 cm^-1 counted as 60): 446.6 J/(mol K)
Rotational constants (GHz): 1.623, 0.827, 0.672

NC(=O)OB(O)n1cnc2c1OCO2, C5H6BN3O5

20
NC(=O)OB(O)n1cnc2c1OCO2 C5H6BN3O5
H 3.0222 -1.0873 -0.6027
O -2.8699 1.8646 -1.0849
O 2.3779 -0.6365 -1.1724
H -3.5739 0.3263 0.0883
H -3.3768 1.9323 0.9150
H 0.6517 -1.2787 3.1130
C -1.0808 0.6261 -0.5989
N 1.5648 -1.5852 2.8402
O 1.0460 -0.7500 0.8549
O -1.6465 0.8226 0.6307
N 0.1541 0.2824 -1.0952
C -1.7529 1.2345 -1.5817
B 1.2632 -0.4007 -0.4725
H 2.1793 -2.0284 3.4939
H 0.8827 0.4851 -3.1094
O 3.0965 -1.6795 1.1683
C -2.9723 1.2327 0.1947
C 2.0028 -1.3685 1.5906
C 0.0814 0.7070 -2.4278
N -1.0495 1.3014 -2.7442

Frequencies (harmonic, cm-1): 44, 56, 69, 89, 135, 173, 188, 228, 285, 291, 322, 334, 438, 545, 584, 599, 604, 658, 661, 680, 740, 769, 784, 800, 805, 809, 900, 912, 1052, 1070, 1096, 1123, 1145, 1158, 1197, 1256, 1278, 1358, 1387, 1423, 1450, 1465, 1478, 1523, 1551, 1624, 1692, 1799, 3029, 3182, 3278, 3632, 3654, 3775
Zero-point energy: 3.793 eV
Entropy at 298.15 K (vibrations below 60 cm^-1 counted as 60): 465.2 J/(mol K)
Rotational constants (GHz): 1.439, 0.441, 0.339

COc1ccc(/C(O)=C/C(=O)CC(C)=O)cc1, C13H14O4

31
COc1ccc(/C(O)=C/C(=O)CC(C)=O)cc1 C13H14O4
O -3.9029 -0.8110 -1.9687
H -4.5844 -3.0039 -0.8717
H 0.8032 -2.5934 -0.7523
H -2.9668 -3.7144 -1.1653
O 1.2065 -1.8843 -0.1817
C -3.3287 -1.8574 -2.1653
H 2.7860 2.9142 4.3323
C -2.0457 -1.9069 -2.9841
H 3.0708 1.1784 2.8705
C 3.1150 3.5881 3.5403
H 3.2524 4.5844 3.9457
C 0.4170 1.6685 0.1075
C -3.8022 -3.1696 -1.6051
C 0.5187 -0.7791 -0.4307
H -4.1886 -3.7821 -2.4209
H -1.0860 0.1132 -1.5175
H -2.0229 -2.7953 -3.6116
C 0.9480 0.3918 0.3412
C -0.5095 -0.7784 -1.3380
H 2.3235 -0.7337 1.5282
O -0.2940 -3.0665 -1.8526
C 2.3301 1.3293 2.1012
H -0.3190 1.8211 -0.6678
C 1.7901 2.5892 1.8572
H -1.9928 -1.0014 -3.5840
C 1.9064 0.2441 1.3408
C -0.8687 -1.9792 -2.0313
O 2.1275 3.7123 2.5324
C 0.8307 2.7523 0.8524
H 0.4293 3.7394 0.6755
H 4.0571 3.2302 3.1233

Frequencies (harmonic, cm-1): 6, 14, 43, 59, 72, 103, 106, 139, 165, 171, 222, 253, 261, 312, 329, 369, 398, 419, 437, 491, 510, 522, 539, 568, 630, 643, 685, 723, 748, 790, 803, 827, 842, 854, 863, 907, 958, 962, 970, 983, 1015, 1029, 1052, 1077, 1103, 1132, 1142, 1182, 1199, 1207, 1215, 1259, 1278, 1297, 1318, 1338, 1343, 1391, 1401, 1450, 1469, 1476, 1479, 1482, 1485, 1508, 1517, 1556, 1621, 1644, 1658, 1675, 1775, 3028, 3044, 3079, 3099, 3114, 3130, 3151, 3163, 3167, 3200, 3213, 3215, 3228, 3243
Zero-point energy: 6.729 eV
Entropy at 298.15 K (vibrations below 60 cm^-1 counted as 60): 548.8 J/(mol K)
Rotational constants (GHz): 1.169, 0.180, 0.164

Cc1ccc(C2=C[C@H]2c2ccccc2)cc1, C16H14

30
Cc1ccc(C2=C[C@H]2c2ccccc2)cc1 C16H14
H -2.7664 2.7677 -3.7060
H 4.4495 -3.2702 -0.1342
C -1.2202 1.7152 -1.8288
C 3.2480 -0.5801 1.5436
H -4.3701 0.9931 -0.8412
C 1.8794 -0.8370 1.4679
H 3.5908 0.3104 2.0556
C -2.6078 0.6220 0.3118
H -4.2943 2.5529 -2.8480
H -3.1465 0.1988 1.1489
C -0.4815 0.2567 1.5248
C -0.5264 1.2727 -0.7089
C 3.7353 -2.5934 0.3129
H -0.6757 2.1420 -2.6609
C 0.9112 0.1206 2.0759
C 4.1709 -1.4500 0.9724
C -1.2133 0.7197 0.3719
H 0.3926 -2.1985 0.7322
C -3.2908 1.0688 -0.8072
C -3.3575 2.0681 -3.1185
H -3.5993 1.2175 -3.7569
C 2.3715 -2.8587 0.2312
C 1.4520 -1.9885 0.8035
C -2.6085 1.6189 -1.8967
H 1.3853 1.0016 2.5046
C -0.3924 -0.3498 2.6704
H 0.5519 1.3466 -0.6643
H 5.2280 -1.2342 1.0419
H 2.0237 -3.7442 -0.2825
H -0.8396 -0.8888 3.4845

Frequencies (harmonic, cm-1): 23, 26, 32, 38, 100, 125, 177, 227, 254, 340, 352, 394, 407, 411, 420, 494, 510, 569, 624, 627, 646, 656, 695, 710, 735, 776, 809, 817, 837, 853, 858, 897, 929, 968, 987, 987, 994, 1002, 1011, 1016, 1039, 1047, 1056, 1064, 1096, 1126, 1137, 1171, 1196, 1196, 1227, 1243, 1257, 1304, 1316, 1336, 1350, 1390, 1418, 1438, 1488, 1496, 1500, 1531, 1545, 1614, 1631, 1652, 1658, 1812, 3039, 3077, 3106, 3129, 3166, 3172, 3173, 3175, 3184, 3192, 3192, 3194, 3205, 3280
Zero-point energy: 6.692 eV
Entropy at 298.15 K (vibrations below 60 cm^-1 counted as 60): 494.9 J/(mol K)
Rotational constants (GHz): 1.189, 0.259, 0.237